Calculated proton affinities (gas phase, 298.15 K, ±0.5 kcal/mol)

**CN=CCC(C)=O**

ion formed: atom; proton affinity (kcal/mol)
- C[NH+]=CCC(C)=O: N; 228.9

**CS(=O)(=O)c1cccc(C=O)c1**

- CS(=O)(=[OH+])c1cccc(C=O)c1: O; 194.3
- CS(=O)(=O)c1cccc(C=[OH+])c1: O; 193.0

**C=CCC(=O)Cl**

- C=CCC(=[OH+])Cl: O; 182.2

**CNC1CCOCC1**

- C[NH2+]C1CCOCC1: N; 226.0

**CC(=O)NC1CCCC1F**

- CC(=[OH+])NC1CCCC1F: O; 215.8